**Computed effects of one substituent (isolated molecules, 298.15 K, ±0.6 kcal/mol)**

Bond dissociation enthalpy:

substituent: molecule | product | bond dissociation enthalpy (kcal/mol)
methylthio: CSCC(C)CS | [CH2]SC + C[CH]CS | 80.1
amino: CC(CN)CS | C[CH]CS + [CH2]N | 80.5
mercapto: CC(CS)CS | C[CH]CS + [CH2]S | 81.6
acetamido: CC(=O)NCC(C)CS | [CH2]NC(C)=O + C[CH]CS | 82.9
ethyl: CCCC(C)CS | [CH2]CC + C[CH]CS | 86.2

Cleavage of the disulfide with hydrogen with [H][H]:

substituent: molecule | product | reaction enthalpy (kcal/mol)
propargyl: C#CCCSSCOC(F)(F)F | C#CCCS + FC(F)(F)OCS | -4.5
H: CSSCOC(F)(F)F | CS + FC(F)(F)OCS | -4.4
2-oxopropyl: CC(=O)CCSSCOC(F)(F)F | CC(=O)CCS + FC(F)(F)OCS | -4.3
vinyl: C=CCSSCOC(F)(F)F | C=CCS + FC(F)(F)OCS | -3.8
4-pyridyl: FC(F)(F)OCSSCc1ccncc1 | FC(F)(F)OCS + SCc1ccncc1 | -3.3

Hydrolysis of the C(=O)-N bond with O:

substituent: molecule | product | reaction enthalpy (kcal/mol)
acetoxy: CC(=O)OC(O)NC(=O)c1ccccc1 | CC(=O)OC(N)O + O=C(O)c1ccccc1 | 1.4
cyano: N#CC(O)NC(=O)c1ccccc1 | N#CC(N)O + O=C(O)c1ccccc1 | 3.4
methyl: CC(O)NC(=O)c1ccccc1 | CC(N)O + O=C(O)c1ccccc1 | 6.0
cyclopropyl: O=C(NC(O)C1CC1)c1ccccc1 | NC(O)C1CC1 + O=C(O)c1ccccc1 | 6.4
hydroxymethyl: O=C(NC(O)CO)c1ccccc1 | NC(O)CO + O=C(O)c1ccccc1 | 6.8